Calculated isomers (gas phase, 298.15 K, from a machine-learned potential, ±0.4 kcal/mol):

**C6H13NO2**

isomer,ΔH relative to the lowest isomer listed (kcal/mol)
CC(C)[C@@H](O)C(=O)CN,0.0
CC(=O)C[C@@H](O)N(C)C,6.7
CCC(=O)[C@@H](O)N(C)C,7.0
NC/C=C(\O)CCCO,10.2
NCC(O)(O)CC1CC1,10.9
NCC/C(O)=C/CCO,11.7
C[C@@H](O)C(=O)CN(C)C,12.1
C=C[C@@](O)(CCN)OC,17.5
NC[C@@H](O)[C@@H](O)C1CC1,20.8
CO[C@@](O)(CN)C1CC1,22.1
COC/C(O)=C/N(C)C,34.5
CO/C=C(\O)CN(C)C,36.3

**C4H9ClN2O2**

isomer,ΔH relative to the lowest isomer listed (kcal/mol)
O=C(NCCl)NCCO,0.0
N[C@@H](Cl)C(=O)NCCO,3.4
NCCOC(=O)[C@@H](N)Cl,8.2
NC[C@@H](N)C(=O)OCCl,11.1
COCNC(=O)[C@@H](N)Cl,12.2

**C19H17NO2S**

isomer,ΔH relative to the lowest isomer listed (kcal/mol)
C#C[C@@H]1O[C@H]2CCSCO[C@@H]2[C@H]1C#Cc1c[nH]c2ccccc12,0.0
C#C[C@@H]1O[C@@H]2CCSCO[C@@H]2[C@H]1C#Cc1c[nH]c2ccccc12,0.4
C#C[C@@H]1O[C@@H]2CCSCO[C@H]2[C@H]1C#Cc1c[nH]c2ccccc12,0.9
C#C[C@@H]1O[C@H]2CCSCO[C@@H]2[C@@H]1C#Cc1c[nH]c2ccccc12,1.5